Distorted molecules: computed positions (Å), displacements from the relaxed shape (Å), forces (kcal/mol/Å, ±0.2) and work on the way back, half of force times distance (kcal/mol); atoms in the order of the SMILES, hydrogens last

[N-]=[N+]=C/C=C/C=O:

atom x y z dx dy dz Fx Fy Fz work
N1 -1.654 2.511 1.855 0.061 -0.061 -0.034 -303.8 203.6 152.4 18.1
N2 -0.843 2.003 1.468 0.026 0.035 0.033 171.1 -123.6 -94.0 1.5
C3 0.008 1.301 0.974 -0.095 0.036 0.065 212.2 -114.4 -92.2 15.1
C4 -0.155 0.140 0.065 0.056 0.010 -0.036 -92.6 41.5 38.0 3.1
C5 0.686 -0.664 -0.581 -0.012 0.003 -0.085 60.2 65.2 62.3 2.9
C6 0.258 -1.759 -1.248 0.007 0.037 0.051 -3.2 -75.0 -75.7 3.3
O7 1.048 -2.536 -1.795 0.058 0.029 0.083 -14.0 2.1 10.6 -0.1
H8 1.103 1.579 1.128 0.005 -0.032 -0.005 -41.6 -0.3 3.0 0.1
H9 -1.270 -0.071 -0.020 -0.006 0.024 0.012 31.5 -1.9 -6.4 0.2
H10 1.772 -0.603 -0.454 0.008 -0.103 -0.046 -7.5 6.6 -3.4 0.3
H11 -0.808 -1.882 -1.425 0.039 0.039 -0.072 -12.4 -3.7 5.4 0.5

Sum of the work: 45.0 kcal/mol. Energy above the relaxed shape: 41.6 kcal/mol

O=C(/C=C/S)OCOC(F)(F)F:

atom x y z dx dy dz Fx Fy Fz work
O1 -0.202 -1.786 0.853 0.000 0.000 0.000 0.0 0.1 0.0 0.0
C2 -0.362 -0.592 0.770 0.000 0.000 0.000 0.4 0.4 -0.5 0.0
C3 -0.593 0.339 1.881 0.000 0.000 0.000 -0.1 0.1 0.1 0.0
C4 -0.611 -0.140 3.131 0.000 0.000 0.000 0.1 0.5 0.2 0.0
S5 -0.854 0.745 4.600 0.000 0.000 0.000 0.0 0.0 0.1 0.0
O6 -0.344 0.066 -0.411 0.000 0.000 0.000 -0.1 -0.8 1.3 0.0
C7 -0.113 -0.781 -1.527 0.000 0.000 0.000 -0.9 3.4 -3.1 0.0
O8 -0.129 0.036 -2.668 0.000 0.000 0.000 -15.7 0.9 6.1 0.0
C9 1.061 0.555 -3.034 0.000 0.000 0.000 -61.9 66.7 23.5 0.0
F10 1.620 1.286 -2.072 0.000 0.000 0.000 -2.0 13.9 10.9 0.0
F11 0.862 1.318 -4.089 0.000 0.000 0.000 -8.4 13.2 -6.0 0.0
F12 1.872 -0.320 -3.331 -0.070 0.076 0.026 88.2 -96.5 -33.3 7.2
H13 -0.736 1.384 1.646 0.000 0.000 0.000 0.1 -0.1 -0.1 0.0
H14 -0.455 -1.200 3.287 0.000 0.000 0.000 -0.1 -0.5 0.0 0.0
H15 -0.997 1.952 4.040 0.000 0.000 0.000 0.0 -0.1 -0.1 0.0
H16 -0.928 -1.486 -1.635 0.000 0.000 0.000 0.0 -0.4 0.2 0.0
H17 0.835 -1.301 -1.415 0.000 0.000 0.000 0.6 -0.7 0.8 0.0

Sum of the work: 7.2 kcal/mol. Energy above the relaxed shape: 6.4 kcal/mol

CC(=O)SCc1ccc(C(F)(F)F)cc1:

atom x y z dx dy dz Fx Fy Fz work
C1 -3.513 2.514 0.144 -0.010 0.022 -0.038 26.8 -13.0 35.7 1.0
C2 -2.913 1.136 0.412 -0.026 -0.001 0.012 0.5 -23.5 -18.6 0.1
O3 -3.072 0.184 -0.348 -0.011 -0.014 -0.011 5.3 31.4 25.7 0.4
S4 -1.893 1.031 1.894 -0.035 -0.029 0.049 -7.8 12.6 -10.5 0.3
C5 -1.156 -0.584 1.660 0.057 0.041 -0.006 -82.9 -42.6 37.0 3.3
C6 -0.022 -0.664 0.808 -0.025 0.022 0.018 51.8 15.2 14.5 0.3
C7 -0.144 -1.019 -0.498 -0.036 0.037 0.052 72.0 -11.5 -50.5 2.8
C8 0.958 -1.131 -1.350 -0.061 -0.025 0.011 54.9 20.6 21.5 1.8
C9 2.262 -0.771 -0.784 -0.002 0.014 0.050 -36.7 -30.3 -79.9 2.2
C10 3.450 -0.759 -1.720 -0.023 0.040 -0.001 21.8 -23.8 55.7 0.8
F11 4.640 -1.061 -1.057 0.046 -0.018 -0.024 -25.8 16.1 -5.8 0.7
F12 3.608 0.378 -2.318 -0.039 -0.001 0.021 6.9 38.6 -12.1 0.3
F13 3.362 -1.670 -2.633 -0.019 0.058 0.043 -10.3 -34.1 -36.0 1.7
C14 2.395 -0.464 0.498 0.008 -0.055 -0.002 -8.3 29.9 82.9 0.9
C15 1.227 -0.380 1.340 -0.031 -0.017 0.035 41.3 3.7 -10.0 0.8
H16 -4.524 2.362 -0.098 0.011 -0.002 0.036 -28.4 -2.8 -19.5 0.5
H17 -3.520 3.126 1.061 -0.065 0.016 -0.014 9.3 -2.0 -10.4 0.2
H18 -2.921 2.951 -0.650 0.034 -0.036 -0.031 -4.4 6.2 -1.9 0.2
H19 -1.994 -1.271 1.318 0.030 -0.044 0.055 19.8 21.9 1.2 0.2
H20 -0.962 -0.987 2.661 0.025 -0.032 -0.016 5.2 10.4 -1.5 0.1
H21 -1.003 -1.308 -0.938 0.077 -0.009 0.015 -72.3 -14.3 -18.1 2.9
H22 0.986 -1.448 -2.413 0.055 -0.046 -0.017 -15.2 5.7 22.8 0.7
H23 3.388 -0.201 0.906 0.030 -0.035 -0.001 -16.8 -5.9 -4.4 0.1
H24 1.368 -0.058 2.390 0.015 0.018 0.046 -6.9 -8.4 -18.1 0.5

Sum of the work: 22.9 kcal/mol. Energy above the relaxed shape: 22.6 kcal/mol